## Fish of single atoms of C, C15, calculated

Start (Å):
C 4.40 0.02 -0.04
C 3.06 0.68 -0.08
C 1.48 1.39 -0.03
C 0.17 2.02 -0.05
C -1.01 1.29 0.03
C -2.00 0.36 0.13
C -3.27 -0.64 -0.06
C -4.28 -1.58 -0.03
C -4.38 0.09 -0.02
C -4.44 1.57 0.04
C -3.32 0.65 0.04
C -0.83 -1.39 -0.00
C 0.36 -2.08 0.03
C 1.64 -1.42 0.04
C 2.97 -0.56 -0.04

Relaxed: C15
Energy released: 440 kcal/mol, ±2%


## Spring of single atoms of Si, Si25

Start (Å):
Si (2.95, 0.05, -0.01); Si (2.23, 1.70, 0.46); Si (0.73, 2.68, 0.80); Si (-1.14, 2.65, 1.09); Si (-2.46, 1.64, 1.62); Si (-2.81, -0.07, 1.93); Si (-2.08, -1.93, 2.36); Si (-0.58, -3.03, 2.69); Si (1.31, -2.48, 3.00); Si (2.63, -1.26, 3.56); Si (2.87, 0.54, 3.79); Si (1.89, 2.09, 4.24); Si (0.36, 2.86, 4.70); Si (-1.51, 2.43, 5.09); Si (-2.70, 1.16, 5.39); Si (-2.80, -0.65, 5.94); Si (-1.75, -2.26, 6.27); Si (-0.12, -2.89, 6.63); Si (1.67, -2.35, 7.10); Si (2.80, -0.91, 7.43); Si (2.77, 1.03, 7.81); Si (1.67, 2.39, 8.21); Si (-0.14, 2.70, 8.53); Si (-1.89, 2.11, 8.91); Si (-2.84, 0.71, 9.35)

Relaxed: Si25
Energy released: 5755 kJ/mol, ±2%

Relaxed positions (Å):
Si (3.49, -0.12, 2.43); Si (3.30, 2.13, 3.31); Si (1.62, 3.65, 2.57); Si (-0.68, 3.19, 2.90); Si (-1.06, 1.34, 4.23); Si (-0.76, -0.88, 3.69); Si (-1.97, -2.88, 3.79); Si (-0.67, -4.55, 2.62); Si (1.29, -3.42, 3.28); Si (1.38, -1.11, 2.74); Si (2.72, 0.02, 4.68); Si (1.27, 2.08, 4.58); Si (0.76, 4.62, 4.64); Si (-1.55, 4.93, 4.22); Si (-2.54, 1.90, 5.92); Si (-1.09, -1.43, 6.11); Si (-2.22, -3.52, 6.06); Si (-0.37, -4.45, 4.92); Si (1.91, -3.91, 5.44); Si (1.14, -1.66, 5.29); Si (-0.24, 1.40, 6.60); Si (1.37, 3.25, 6.71); Si (-0.92, 3.83, 6.50); Si (-3.10, 4.29, 6.03); Si (-2.00, 0.20, 7.61)


## Star of single atoms of H, H20

Start (Å):
H (-0.36, 2.27, 0.10); H (-0.60, 1.36, -0.02); H (-0.91, 0.56, 0.01); H (-1.08, -0.30, -0.04); H (-1.37, -1.09, -0.07); H (-1.59, -2.04, 0.02); H (-0.88, -1.75, -0.04); H (-0.06, -1.29, 0.03); H (0.71, -0.69, 0.00); H (1.38, -0.09, 0.02); H (2.12, 0.20, 0.02); H (2.72, 0.86, 0.06); H (1.32, 0.98, -0.00); H (0.44, 0.97, -0.02); H (-1.30, 0.96, 0.12); H (-2.20, 0.89, -0.03); H (-2.02, 0.28, 0.05); H (0.75, -1.82, 0.15); H (1.54, -2.20, 0.01); H (1.51, -1.13, -0.04)

Relaxed: 10 H2 (hydrogen)
Energy released: 27.6 eV, ±2%

Relaxed positions (Å):
H 0.55 4.84 -0.37
H 0.02 4.35 -0.19
H -1.13 1.58 0.22
H -2.94 -0.75 -0.35
H -3.38 -1.34 -0.34
H -2.99 -4.65 0.04
H -2.49 -4.11 -0.08
H -0.38 -1.48 0.48
H 0.32 -1.35 0.28
H 3.42 -1.10 -0.21
H 5.44 1.02 0.05
H 5.00 1.56 -0.22
H 2.08 1.42 0.07
H 1.77 2.03 -0.22
H -1.79 1.91 0.23
H -5.08 2.07 -0.10
H -4.84 1.38 -0.03
H 1.43 -4.11 0.47
H 1.95 -4.64 0.47
H 3.19 -1.70 0.15